Reaction enthalpies from bond strengths, computed (gas phase, 298.15 K, bond dissociation enthalpies in kcal/mol, from a machine-learned potential, ±0.6 kcal/mol)

O=C(Nc1ccccn1)NC1CSCN1 + ClCl -> Cl + O=C(Nc1cccc(Cl)n1)NC1CSCN1; broken H-C in O=C(Nc1ccccn1)NC1CSCN1 108.8, Cl-Cl in ClCl 57.8; formed H-Cl in Cl 103.0, C-Cl in O=C(Nc1cccc(Cl)n1)NC1CSCN1 92.5; ΔH 166.6 - 195.5 = -28.9 kcal/mol